Computed reaction thermochemistry (isolated molecules, 298.15 K, ±0.04 eV)

{"reaction": "CCc1cc(Cc2ccc(Cl)cc2)cc(C=O)n1 + Cl (hydrogen chloride) → CCc1cc(Cc2ccccc2)cc(C=O)n1 + ClCl (chlorine)", "heat_of_reaction_ev": 1.267, "delta_g_ev": 1.234}
{"reaction": "CCc1nc(C=O)cc(Cc2ccccc2)c1[N+](=O)[O-] + O (water) → CCc1cc(Cc2ccccc2)cc(C=O)n1 + O[N+](=O)[O-] (nitric acid)", "heat_of_reaction_ev": 1.113, "delta_g_ev": 1.023}
{"reaction": "CCc1cc(C(Cl)c2ccccc2)cc(C=O)n1 + Cl (hydrogen chloride) → CCc1cc(Cc2ccccc2)cc(C=O)n1 + ClCl (chlorine)", "heat_of_reaction_ev": 1.182, "delta_g_ev": 1.147}
{"reaction": "CCc1cc(Cc2ccccc2)cc(C(O)O)n1 → CCc1cc(Cc2ccccc2)cc(C=O)n1 + O (water)", "heat_of_reaction_ev": 0.257, "delta_g_ev": -0.240}
{"reaction": "CN1CC(Cl)OC(C(F)(F)F)C1 + Cl (hydrogen chloride) → CN1CCOC(C(F)(F)F)C1 + ClCl (chlorine)", "heat_of_reaction_ev": 1.368, "delta_g_ev": 1.341}
{"reaction": "CN1CCOC(Cl)(C(F)(F)F)C1 + Cl (hydrogen chloride) → CN1CCOC(C(F)(F)F)C1 + ClCl (chlorine)", "heat_of_reaction_ev": 1.255, "delta_g_ev": 1.210}
{"reaction": "CC1CN(C)CCO1 + FC(F)F (fluoroform) → CN1CCOC(C(F)(F)F)C1 + C (methane)", "heat_of_reaction_ev": -0.192, "delta_g_ev": -0.120}
{"reaction": "CC1CC(Cl)(Cc2ccccc2)C(=O)O1 + Cl (hydrogen chloride) → CC1CC(Cc2ccccc2)C(=O)O1 + ClCl (chlorine)", "heat_of_reaction_ev": 1.273, "delta_g_ev": 1.236}
{"reaction": "O=C1OC(CCl)CC1Cc1ccccc1 + Cl (hydrogen chloride) → CC1CC(Cc2ccccc2)C(=O)O1 + ClCl (chlorine)", "heat_of_reaction_ev": 1.171, "delta_g_ev": 1.144}
{"reaction": "CC1CC(Cc2ccc([N+](=O)[O-])cc2)C(=O)O1 + O (water) → CC1CC(Cc2ccccc2)C(=O)O1 + O[N+](=O)[O-] (nitric acid)", "heat_of_reaction_ev": 1.334, "delta_g_ev": 1.265}
{"reaction": "CC1CC(Cc2cccc([N+](=O)[O-])c2)C(=O)O1 + O (water) → CC1CC(Cc2ccccc2)C(=O)O1 + O[N+](=O)[O-] (nitric acid)", "heat_of_reaction_ev": 1.345, "delta_g_ev": 1.272}
{"reaction": "CCCNC(=O)O + NCCO (ethanolamine) → CCCNC(=O)NCCO + O (water)", "heat_of_reaction_ev": -0.136, "delta_g_ev": -0.051}
{"reaction": "CCCNC(=O)NCC + CO (methanol) → CCCNC(=O)NCCO + C (methane)", "heat_of_reaction_ev": -0.325, "delta_g_ev": -0.210}
{"reaction": "CCCNC(=O)NC(Cl)CO + Cl (hydrogen chloride) → CCCNC(=O)NCCO + ClCl (chlorine)", "heat_of_reaction_ev": 1.439, "delta_g_ev": 1.422}
{"reaction": "C=CNC(=O)NCCC + O (water) → CCCNC(=O)NCCO", "heat_of_reaction_ev": -0.292, "delta_g_ev": 0.221}
{"reaction": "NS(=O)(=O)C1C=CC1 + Cl (hydrogen chloride) → NS(=O)(=O)C1CC(Cl)C1", "heat_of_reaction_ev": -0.882, "delta_g_ev": -0.419}
{"reaction": "CC(Cl)CCS(N)(=O)=O → NS(=O)(=O)C1CC(Cl)C1 + [H][H] (hydrogen)", "heat_of_reaction_ev": 1.490, "delta_g_ev": 1.162}
{"reaction": "CC(CCCl)S(N)(=O)=O → NS(=O)(=O)C1CC(Cl)C1 + [H][H] (hydrogen)", "heat_of_reaction_ev": 1.422, "delta_g_ev": 1.095}
{"reaction": "NS(=O)(=O)C1CC(O)C1 + Cl (hydrogen chloride) → NS(=O)(=O)C1CC(Cl)C1 + O (water)", "heat_of_reaction_ev": -0.174, "delta_g_ev": -0.188}
{"reaction": "C=Cc1cc(C)cc(C(C)(C)C)c1 + CN (methylamine) → C=Cc1cc(CN)cc(C(C)(C)C)c1 + C (methane)", "heat_of_reaction_ev": -0.175, "delta_g_ev": -0.071}
{"reaction": "C=Cc1cc(C(N)Cl)cc(C(C)(C)C)c1 + Cl (hydrogen chloride) → C=Cc1cc(CN)cc(C(C)(C)C)c1 + ClCl (chlorine)", "heat_of_reaction_ev": 1.491, "delta_g_ev": 1.438}
{"reaction": "CC(C)(C)c1cc(CN)cc(CCCl)c1 → C=Cc1cc(CN)cc(C(C)(C)C)c1 + Cl (hydrogen chloride)", "heat_of_reaction_ev": 0.561, "delta_g_ev": 0.101}
{"reaction": "C=Cc1cc(CN)cc(C(C)(C)CCl)c1 + Cl (hydrogen chloride) → C=Cc1cc(CN)cc(C(C)(C)C)c1 + ClCl (chlorine)", "heat_of_reaction_ev": 1.250, "delta_g_ev": 1.212}
{"reaction": "Nc1cocc1Cc1cccc(Cl)c1 + Cl (hydrogen chloride) → Nc1cocc1Cc1ccccc1 + ClCl (chlorine)", "heat_of_reaction_ev": 1.280, "delta_g_ev": 1.252}
{"reaction": "Nc1c(Cc2ccccc2)coc1Cl + Cl (hydrogen chloride) → Nc1cocc1Cc1ccccc1 + ClCl (chlorine)", "heat_of_reaction_ev": 1.216, "delta_g_ev": 1.192}
{"reaction": "Nc1c(Cc2ccccc2)coc1[N+](=O)[O-] + O (water) → Nc1cocc1Cc1ccccc1 + O[N+](=O)[O-] (nitric acid)", "heat_of_reaction_ev": 1.434, "delta_g_ev": 1.343}
{"reaction": "Nc1cocc1Cc1cccc([N+](=O)[O-])c1 + O (water) → Nc1cocc1Cc1ccccc1 + O[N+](=O)[O-] (nitric acid)", "heat_of_reaction_ev": 1.317, "delta_g_ev": 1.248}
{"reaction": "CC(=O)c1c[nH]c2cc(C(C)(C)C)cc([N+](=O)[O-])c12 + O (water) → CC(=O)c1c[nH]c2cc(C(C)(C)C)ccc12 + O[N+](=O)[O-] (nitric acid)", "heat_of_reaction_ev": 1.078, "delta_g_ev": 0.986}
{"reaction": "CC(O)c1c[nH]c2cc(C(C)(C)C)ccc12 → CC(=O)c1c[nH]c2cc(C(C)(C)C)ccc12 + [H][H] (hydrogen)", "heat_of_reaction_ev": 0.414, "delta_g_ev": 0.028}
{"reaction": "CC(C)(C)c1ccc2c(C(C)(O)C#N)c[nH]c2c1 → CC(=O)c1c[nH]c2cc(C(C)(C)C)ccc12 + C#N (hydrogen cyanide)", "heat_of_reaction_ev": 0.302, "delta_g_ev": -0.209}
{"reaction": "COC(C)(O)c1c[nH]c2cc(C(C)(C)C)ccc12 → CC(=O)c1c[nH]c2cc(C(C)(C)C)ccc12 + CO (methanol)", "heat_of_reaction_ev": 0.249, "delta_g_ev": -0.339}